**Computed bond dissociation enthalpies (gas phase, 298.15 K, machine-learned potential, ±0.02 eV)**

CC(=O)c1nc2ccc(S)cc2[nH]1

| bond | radicals formed | bond dissociation enthalpy (eV) |
| --- | --- | --- |
| C-H | CC(=O)c1nc2[c]cc(S)cc2[nH]1 + [H] (hydrogen atom) | 4.972 |
| C-H | CC(=O)c1nc2ccc(S)[c]c2[nH]1 + [H] (hydrogen atom) | 4.943 |
| C-H | CC(=O)c1nc2c[c]c(S)cc2[nH]1 + [H] (hydrogen atom) | 4.908 |
| C-C | C[C]=O (acetyl radical) + Sc1ccc2n[c][nH]c2c1 | 4.563 |
| N-H | CC(=O)C1=Nc2ccc(S)cc2[N]1 + [H] (hydrogen atom) | 4.415 |
| C-H | [CH2]C(=O)c1nc2ccc(S)cc2[nH]1 + [H] (hydrogen atom) | 4.137 |
| C-C | [CH3] (methyl radical) + O=[C]c1nc2ccc(S)cc2[nH]1 | 3.949 |
| C-S | CC(=O)c1nc2cc[c]cc2[nH]1 + [SH] (sulfanyl radical) | 3.802 |
| S-H | CC(=O)c1nc2ccc([S])cc2[nH]1 + [H] (hydrogen atom) | 3.434 |

CCc1cc2cccc(C(C)(C)C)c2[nH]1

| bond | radicals formed | bond dissociation enthalpy (eV) |
| --- | --- | --- |
| C-H | CCc1[c]c2cccc(C(C)(C)C)c2[nH]1 + [H] (hydrogen atom) | 5.188 |
| C-H | CCc1cc2[c]ccc(C(C)(C)C)c2[nH]1 + [H] (hydrogen atom) | 4.908 |
| C-H | CCc1cc2c[c]cc(C(C)(C)C)c2[nH]1 + [H] (hydrogen atom) | 4.890 |
| C-H | CCc1cc2cc[c]c(C(C)(C)C)c2[nH]1 + [H] (hydrogen atom) | 4.822 |
| C-C | [CH2]C (ethyl radical) + CC(C)(C)c1cccc2c[c][nH]c12 | 4.772 |
| C-H | [CH2]Cc1cc2cccc(C(C)(C)C)c2[nH]1 + [H] (hydrogen atom) | 4.391 |
| C-H | [CH2]C(C)(C)c1cccc2cc(CC)[nH]c12 + [H] (hydrogen atom) | 4.340 |
| C-C | CCc1cc2ccc[c]c2[nH]1 + C[C](C)C (tert-butyl radical) | 4.258 |
| N-H | CCC1=Cc2cccc(C(C)(C)C)c2[N]1 + [H] (hydrogen atom) | 3.861 |
| C-H | C[CH]c1cc2cccc(C(C)(C)C)c2[nH]1 + [H] (hydrogen atom) | 3.685 |
| C-C | CCc1cc2cccc([C](C)C)c2[nH]1 + [CH3] (methyl radical) | 3.281 |
| C-C | [CH3] (methyl radical) + [CH2]c1cc2cccc(C(C)(C)C)c2[nH]1 | 3.238 |

C#CC1CC(=O)N(CO)C1

| bond | radicals formed | bond dissociation enthalpy (eV) |
| --- | --- | --- |
| C-H | [C]#CC1CC(=O)N(CO)C1 + [H] (hydrogen atom) | 5.796 |
| C-C | [C]#C + O=C1C[CH]CN1CO | 5.308 |
| O-H | C#CC1CC(=O)N(C[O])C1 + [H] (hydrogen atom) | 4.639 |
| C-H | C#CC1[CH]C(=O)N(CO)C1 + [H] (hydrogen atom) | 4.187 |
| C-N | C#CC1C[N]C(=O)C1 + [CH2]O | 4.173 |
| C-H | C#CC1[CH]N(CO)C(=O)C1 + [H] (hydrogen atom) | 4.108 |
| C-H | C#CC1CC(=O)N([CH]O)C1 + [H] (hydrogen atom) | 3.969 |
| C-O | C#CC1CC(=O)N([CH2])C1 + [OH] (hydroxyl radical) | 3.961 |
| C-H | C#C[C]1CC(=O)N(CO)C1 + [H] (hydrogen atom) | 3.759 |

CSC=CC1CC1Br

| bond | radicals formed | bond dissociation enthalpy (eV) |
| --- | --- | --- |
| C-C | [CH]=CSC + BrC1[CH]C1 | 4.779 |
| C-H | CSC=CC1[CH]C1Br + [H] (hydrogen atom) | 4.678 |
| C-H | CSC=[C]C1CC1Br + [H] (hydrogen atom) | 4.649 |
| C-H | CSC=CC1C[C]1Br + [H] (hydrogen atom) | 4.551 |
| C-H | CS[C]=CC1CC1Br + [H] (hydrogen atom) | 4.472 |
| C-H | [CH2]SC=CC1CC1Br + [H] (hydrogen atom) | 4.082 |
| C-H | CSC=C[C]1CC1Br + [H] (hydrogen atom) | 3.952 |
| C-S | C[S] + [CH]=CC1CC1Br | 3.718 |
| C-Br | CSC=CC1[CH]C1 + [Br] (bromine atom) | 3.354 |
| C-S | [CH3] (methyl radical) + [S]C=CC1CC1Br | 2.836 |

CN(c1cnnnc1)C1CNC2C1NCN2Cc1ncncn1

| bond | radicals formed | bond dissociation enthalpy (eV) |
| --- | --- | --- |
| C-H | CN(c1cnnnc1)C1CNC2C1NCN2Cc1n[c]ncn1 + [H] (hydrogen atom) | 4.686 |
| C-H | CN(c1[c]nnnc1)C1CNC2C1NCN2Cc1ncncn1 + [H] (hydrogen atom) | 4.460 |
| N-H | CN(c1cnnnc1)C1C[N]C2C1NCN2Cc1ncncn1 + [H] (hydrogen atom) | 4.250 |
| C-H | [CH2]N(c1cnnnc1)C1CNC2C1NCN2Cc1ncncn1 + [H] (hydrogen atom) | 4.162 |
| C-N | C[N]C1CNC2C1NCN2Cc1ncncn1 + [c]1cnnnc1 | 4.144 |
| C-H | CN(c1cnnnc1)C1CNC2[C]1NCN2Cc1ncncn1 + [H] (hydrogen atom) | 4.112 |
| C-H | CN(c1cnnnc1)C1CN[C]2C1NCN2Cc1ncncn1 + [H] (hydrogen atom) | 4.103 |
| C-C | [CH2]N1CNC2C1NCC2N(C)c1cnnnc1 + [c]1ncncn1 | 4.048 |
| N-H | CN(c1cnnnc1)C1CNC2C1[N]CN2Cc1ncncn1 + [H] (hydrogen atom) | 4.042 |
| C-H | CN([C]1CNC2C1NCN2Cc1ncncn1)c1cnnnc1 + [H] (hydrogen atom) | 4.031 |
| C-H | CN(c1cnnnc1)C1CNC2C1N[CH]N2Cc1ncncn1 + [H] (hydrogen atom) | 3.937 |
| C-H | CN(c1cnnnc1)C1[CH]NC2C1NCN2Cc1ncncn1 + [H] (hydrogen atom) | 3.907 |
| C-H | CN(c1cnnnc1)C1CNC2C1NCN2[CH]c1ncncn1 + [H] (hydrogen atom) | 3.329 |
| C-N | C[N]c1cnnnc1 + [CH]1CNC2C1NCN2Cc1ncncn1 | 3.323 |
| C-N | [CH3] (methyl radical) + c1ncnc(CN2CNC3C([N]c4cnnnc4)CNC32)n1 | 3.264 |
| C-N | CN(c1cnnnc1)C1CNC2[N]CNC21 + [CH2]c1ncncn1 | 3.078 |

C=CCC=Cc1cccc(C=C)c1

| bond | radicals formed | bond dissociation enthalpy (eV) |
| --- | --- | --- |
| C-C | [CH]=CCC=C + C=Cc1c[c]ccc1 | 5.062 |
| C-C | C=CCC=Cc1c[c]ccc1 + [CH]=C (vinyl radical) | 5.019 |
| C-H | C=CCC=Cc1c[c]cc(C=C)c1 + [H] (hydrogen atom) | 4.882 |
| C-H | C=CCC=Cc1cc[c]c(C=C)c1 + [H] (hydrogen atom) | 4.877 |
| C-H | C=CCC=Cc1[c]ccc(C=C)c1 + [H] (hydrogen atom) | 4.873 |
| C-H | C=CCC=Cc1[c]c(C=C)ccc1 + [H] (hydrogen atom) | 4.871 |
| C-H | [CH]=Cc1cccc(C=CCC=C)c1 + [H] (hydrogen atom) | 4.854 |
| C-H | [CH]=CCC=Cc1cccc(C=C)c1 + [H] (hydrogen atom) | 4.823 |
| C-H | C=CC[C]=Cc1cccc(C=C)c1 + [H] (hydrogen atom) | 4.710 |
| C-H | C=[C]CC=Cc1cccc(C=C)c1 + [H] (hydrogen atom) | 4.702 |
| C-H | C=CCC=[C]c1cccc(C=C)c1 + [H] (hydrogen atom) | 4.517 |
| C-H | C=[C]c1cccc(C=CCC=C)c1 + [H] (hydrogen atom) | 4.490 |
| C-C | [CH2]C=C (allyl radical) + [CH]=Cc1cccc(C=C)c1 | 3.742 |
| C-C | [CH]=C (vinyl radical) + [CH2]C=Cc1cccc(C=C)c1 | 3.522 |
| C-H | C=C[CH]C=Cc1cccc(C=C)c1 + [H] (hydrogen atom) | 3.233 |